## Calculated isomers (isolated molecules, 298.15 K)

### C14H14OS (±1.1 kJ/mol)

isomer                     ΔH relative to the lowest isomer listed (kJ/mol)
COc1ccc(/C=C/Cc2cccs2)cc1  0.0
COc1ccc(/C=C\Cc2cccs2)cc1  5.6

### C8H6N2O5 (±3 kJ/mol)

isomer                                    ΔH relative to the lowest isomer listed (kJ/mol)
NC(=O)c1cccc([N+](=O)[O-])c1C(=O)O        0.0
O=CN(C(=O)O)c1ccc([N+](=O)[O-])cc1        12.0
O=C(C[N+](=O)[O-])c1cccc([N+](=O)[O-])c1  365.7

### C15H19NO3S2 (±1.3 kJ/mol)

isomer                                                     ΔH relative to the lowest isomer listed (kJ/mol)
CC(=O)[C@@]12SC[C@@H](Cc3cnccc3S(C)(=O)=O)[C@@H]1[C@@H]2C  6.7
CC(=O)[C@@]12SC[C@@H](Cc3cnccc3S(C)(=O)=O)[C@@H]1[C@H]2C   0.0